# Computed enthalpies of homolysis (gas phase, 298.15 K, machine-learned potential, ±3 kJ/mol)

## CC(=O)CC=Cc1cccc(NC(C)=O)c1

bond	radicals formed	enthalpy of homolysis (kJ/mol)
C-C	[CH]=CCC(C)=O + CC(=O)Nc1c[c]ccc1	489
C-H	CC(=O)CC=Cc1cc[c]c(NC(C)=O)c1 + hydrogen atom, [H]	475
C-H	CC(=O)CC=Cc1[c]ccc(NC(C)=O)c1 + hydrogen atom, [H]	473
C-H	CC(=O)CC=Cc1c[c]cc(NC(C)=O)c1 + hydrogen atom, [H]	471
C-N	CC(=O)CC=Cc1c[c]ccc1 + CC([NH])=O	460
C-H	CC(=O)CC=Cc1[c]c(NC(C)=O)ccc1 + hydrogen atom, [H]	460
C-H	CC(=O)C[C]=Cc1cccc(NC(C)=O)c1 + hydrogen atom, [H]	452
C-H	CC(=O)CC=[C]c1cccc(NC(C)=O)c1 + hydrogen atom, [H]	438
C-H	[CH2]C(=O)Nc1cccc(C=CCC(C)=O)c1 + hydrogen atom, [H]	409
C-H	[CH2]C(=O)CC=Cc1cccc(NC(C)=O)c1 + hydrogen atom, [H]	403
N-H	CC(=O)CC=Cc1cccc([N]C(C)=O)c1 + hydrogen atom, [H]	402
C-C	[CH2]C(C)=O + [CH]=Cc1cccc(NC(C)=O)c1	398
C-C	CC(=O)CC=Cc1cccc(N[C]=O)c1 + methyl radical, [CH3]	368
C-C	methyl radical, [CH3] + CC(=O)Nc1cccc(C=CC[C]=O)c1	353
C-N	CC(=O)CC=Cc1cccc([NH])c1 + acetyl radical, C[C]=O	349
C-H	CC(=O)[CH]C=Cc1cccc(NC(C)=O)c1 + hydrogen atom, [H]	319
C-C	acetyl radical, C[C]=O + [CH2]C=Cc1cccc(NC(C)=O)c1	268

## CC(=O)CC=Cc1cccc(O)c1

bond	radicals formed	enthalpy of homolysis (kJ/mol)
C-C	[CH]=CCC(C)=O + Oc1c[c]ccc1	489
C-H	CC(=O)CC=Cc1cc[c]c(O)c1 + hydrogen atom, [H]	476
C-H	CC(=O)CC=Cc1[c]ccc(O)c1 + hydrogen atom, [H]	476
C-H	CC(=O)CC=Cc1c[c]cc(O)c1 + hydrogen atom, [H]	474
C-H	CC(=O)CC=Cc1[c]c(O)ccc1 + hydrogen atom, [H]	473
C-O	CC(=O)CC=Cc1c[c]ccc1 + hydroxyl radical, [OH]	467
C-H	CC(=O)C[C]=Cc1cccc(O)c1 + hydrogen atom, [H]	454
C-H	CC(=O)CC=[C]c1cccc(O)c1 + hydrogen atom, [H]	437
C-H	[CH2]C(=O)CC=Cc1cccc(O)c1 + hydrogen atom, [H]	405
C-C	[CH2]C(C)=O + [CH]=Cc1cccc(O)c1	398
O-H	CC(=O)CC=Cc1cccc([O])c1 + hydrogen atom, [H]	366
C-C	methyl radical, [CH3] + O=[C]CC=Cc1cccc(O)c1	354
C-H	CC(=O)[CH]C=Cc1cccc(O)c1 + hydrogen atom, [H]	319
C-C	acetyl radical, C[C]=O + [CH2]C=Cc1cccc(O)c1	269

## CC(=O)CC=Cc1cccc(S(C)(=O)=O)c1

bond	radicals formed	enthalpy of homolysis (kJ/mol)
C-C	[CH]=CCC(C)=O + CS(=O)(=O)c1c[c]ccc1	492
C-H	CC(=O)CC=Cc1cc[c]c(S(C)(=O)=O)c1 + hydrogen atom, [H]	481
C-H	CC(=O)CC=Cc1c[c]cc(S(C)(=O)=O)c1 + hydrogen atom, [H]	473
C-H	CC(=O)CC=Cc1[c]ccc(S(C)(=O)=O)c1 + hydrogen atom, [H]	472
C-H	CC(=O)CC=Cc1[c]c(S(C)(=O)=O)ccc1 + hydrogen atom, [H]	467
C-H	CC(=O)C[C]=Cc1cccc(S(C)(=O)=O)c1 + hydrogen atom, [H]	452
C-H	CC(=O)CC=[C]c1cccc(S(C)(=O)=O)c1 + hydrogen atom, [H]	437
C-H	[CH2]S(=O)(=O)c1cccc(C=CCC(C)=O)c1 + hydrogen atom, [H]	437
C-H	[CH2]C(=O)CC=Cc1cccc(S(C)(=O)=O)c1 + hydrogen atom, [H]	405
C-C	[CH2]C(C)=O + [CH]=Cc1cccc(S(C)(=O)=O)c1	400
C-C	methyl radical, [CH3] + CS(=O)(=O)c1cccc(C=CC[C]=O)c1	355
C-S	CC(=O)CC=Cc1c[c]ccc1 + C[S](=O)=O	349
C-H	CC(=O)[CH]C=Cc1cccc(S(C)(=O)=O)c1 + hydrogen atom, [H]	323
C-S	CC(=O)CC=Cc1cccc([S](=O)=O)c1 + methyl radical, [CH3]	301
C-C	acetyl radical, C[C]=O + [CH2]C=Cc1cccc(S(C)(=O)=O)c1	270